# Tautomers, calculated (gas phase, 298.15 K, ±0.6 kcal/mol)

tautomer A: tautomer B; ΔH (A to B) (kcal/mol); ΔG (A to B) (kcal/mol)
O=C(O)CCC(=NO)c1ccncc1: O=NC(CC=C(O)O)=C1C=CNC=C1; 41.9; 42.9
O=C(O)CCC(=NO)c1ccncc1: ON=C(CC=C(O)O)c1ccncc1; 22.0; 22.7
O=C(O)CCC(=NO)c1ccncc1: O=NC(CCC(=O)O)c1ccncc1; 18.0; 17.5
O=C(O)CCC(=NO)c1ccncc1: O=NC(CCC(=O)O)=C1C=CNC=C1; 21.5; 21.9
Sc1cnc(Cc2ccccc2)cn1: S=C1CNC(=Cc2ccccc2)C=N1; 23.5; 24.0
Sc1cnc(Cc2ccccc2)cn1: S=c1cnc(Cc2ccccc2)c[nH]1; 1.9; 2.2
Sc1cnc(Cc2ccccc2)cn1: S=C1CN=C(Cc2ccccc2)C=N1; 24.8; 24.9
Sc1cnc(Cc2ccccc2)cn1: SC1=CNC(=Cc2ccccc2)C=N1; 18.3; 18.1